**Bond dissociation enthalpy by substituent (calculated, isolated molecules, 298.15 K, machine-learned potential, ±0.5 kcal/mol)**

substituent	molecule	product	bond dissociation enthalpy (kcal/mol)
formyl	CC#CCC(C=O)C(=O)O	CC#CCC([C]=O)C=O + [OH]	108.9
2-thienyl	CC#CCC(C(=O)O)c1cccs1	CC#CCC([C]=O)c1cccs1 + [OH]	109.0
methylthio	CC#CCC(SC)C(=O)O	CC#CCC([C]=O)SC + [OH]	109.2
dimethylamino	CC#CCC(C(=O)O)N(C)C	CC#CCC([C]=O)N(C)C + [OH]	109.3
H	CC#CCCC(=O)O	CC#CCC[C]=O + [OH]	109.4
4-(trifluoromethyl)phenyl	CC#CCC(C(=O)O)c1ccc(C(F)(F)F)cc1	CC#CCC([C]=O)c1ccc(C(F)(F)F)cc1 + [OH]	109.6

substituent	molecule	product	bond dissociation enthalpy (kcal/mol)
2-thienyl	N=C(Cc1cccs1)C1CCC1	N=C([CH]c1cccs1)C1CCC1 + [H]	80.5
amino	N=C(CN)C1CCC1	N=C([CH]N)C1CCC1 + [H]	81.4
4-fluorophenyl	N=C(Cc1ccc(F)cc1)C1CCC1	N=C([CH]c1ccc(F)cc1)C1CCC1 + [H]	86.4
acetyl	CC(=O)CC(=N)C1CCC1	CC(=O)[CH]C(=N)C1CCC1 + [H]	88.7
propargyl	C#CCCC(=N)C1CCC1	C#CC[CH]C(=N)C1CCC1 + [H]	91.2
H	CC(=N)C1CCC1	[CH2]C(=N)C1CCC1 + [H]	93.2

substituent	molecule	product	bond dissociation enthalpy (kcal/mol)
H	COC(=O)OCC(C)(C)C	COC([O])=O + [CH2]C(C)(C)C	91.3
hydroxymethyl	CC(C)(C)COC(=O)OCCO	[CH2]C(C)(C)C + [O]C(=O)OCCO	91.6
phenoxy	CC(C)(C)COC(=O)OCOc1ccccc1	[CH2]C(C)(C)C + [O]C(=O)OCOc1ccccc1	92.1
fluoromethyl	CC(C)(C)COC(=O)OCCF	[CH2]C(C)(C)C + [O]C(=O)OCCF	92.2
formyl	CC(C)(C)COC(=O)OCC=O	[CH2]C(C)(C)C + [O]C(=O)OCC=O	93.0
methylsulfonyl	CC(C)(C)COC(=O)OCS(C)(=O)=O	[CH2]C(C)(C)C + CS(=O)(=O)COC([O])=O	93.8